**Conformers (calculated, isolated molecules, atoms numbered as in the SMILES, hydrogens last, ±0.1 kcal/mol)**

FC(F)(F)O[C@]12CCC[C@@H]1NCC2:

conformer: shape | ΔE (kcal/mol)
- 1: F1-C2-O5-C6 -38°; C2-O5-C6-C7 -54° | 0.00
- 2: F1-C2-O5-C6 158°; C2-O5-C6-C7 -91° | 2.53
- 3: F1-C2-O5-C6 -76°; C2-O5-C6-C7 168° | 4.86
- 4: F1-C2-O5-C6 -163°; C2-O5-C6-C7 58° | 6.07

CS/C=C\[C@H](O)P(C)C:

- 1: C1-S2-C3-C4 147°; C3-C4-C5-O6 -140°; C4-C5-O6-H16 -170°; C4-C5-P7-C8 -63° | 0.00
- 2: C1-S2-C3-C4 154°; C3-C4-C5-O6 -134°; C4-C5-O6-H16 55°; C4-C5-P7-C8 -72° | 0.32
- 3: C1-S2-C3-C4 155°; C3-C4-C5-O6 -140°; C4-C5-O6-H16 57°; C4-C5-P7-C8 69° | 0.63
- 4: C1-S2-C3-C4 153°; C3-C4-C5-O6 -138°; C4-C5-O6-H16 55°; C4-C5-P7-C8 -57° | 0.94

C#CCC(=O)C[C@H](O)c1ccc(F)cc1:

- 1: C2-C3-C4-O5 -130°; C3-C4-C6-C7 -176°; C4-C6-C7-O8 -61°; C6-C7-O8-H22 63°; C6-C7-C9-C10 -76°; hydrogen bond O8-H···O5 2.08 Å | 0.00
- 2: C2-C3-C4-O5 149°; C3-C4-C6-C7 -167°; C4-C6-C7-O8 -62°; C6-C7-O8-H22 61°; C6-C7-C9-C10 96°; hydrogen bond O8-H···O5 2.06 Å | 0.01
- 3: C2-C3-C4-O5 -138°; C3-C4-C6-C7 112°; C4-C6-C7-O8 66°; C6-C7-O8-H22 -36°; C6-C7-C9-C10 111°; hydrogen bond O8-H···O5 2.01 Å | 0.64
- 4: C2-C3-C4-O5 -136°; C3-C4-C6-C7 116°; C4-C6-C7-O8 66°; C6-C7-O8-H22 -37°; C6-C7-C9-C10 -67°; hydrogen bond O8-H···O5 1.99 Å | 0.65
- 5: C2-C3-C4-O5 8°; C3-C4-C6-C7 -169°; C4-C6-C7-O8 -62°; C6-C7-O8-H22 61°; C6-C7-C9-C10 -81°; hydrogen bond O8-H···O5 2.06 Å | 1.01